Bonds broken and formed (computed, gas phase, 298.15 K, bond dissociation enthalpies in kJ/mol, machine-learned potential, ±2 kJ/mol)

C=CC(=O)CC(C)(C)C + OO (hydrogen peroxide) -> CC(C)(C)CC(=O)O + C=CO (vinyl alcohol)
Broken: C-C in C=CC(=O)CC(C)(C)C 392.4, O-O in OO (hydrogen peroxide) 209.5
Formed: C-O in CC(C)(C)CC(=O)O 454.1, C-O in C=CO (vinyl alcohol) 458.8
ΔH = 601.9 - 912.9 = -311.0 kJ/mol

CC(=O)c1ccccc1Cl + Br (hydrogen bromide) -> CBr (bromomethane) + O=Cc1ccccc1Cl
Broken: C-C in CC(=O)c1ccccc1Cl 347.6, Br-H in Br (hydrogen bromide) 364.7
Formed: C-Br in CBr (bromomethane) 293.5, C-H in O=Cc1ccccc1Cl 381.8
ΔH = 712.3 - 675.3 = 37.0 kJ/mol